# Reaction thermochemistry (calculated, gas phase, 298.15 K, machine-learned potential, ±0.05 eV)

reaction,ΔH (eV)
COC(=O)C1C(COC(=O)Oc2ncn[nH]2)CCCCCN1C#N + O -> COC(=O)C1C(CO)CCCCCN1C#N + O=C(O)Oc1ncn[nH]1,0.239